Conformers, computed (isolated molecules, atoms numbered as in the SMILES, hydrogens last, ±0.004 eV):

C=CO[C@@H](/C=C/B(O)O)c1ccc(Cl)cc1

conformer: shape | relative energy (eV)
1: C1-C2-O3-C4 -1°; C2-O3-C4-C5 75°; O3-C4-C5-C6 -135°; C5-C6-B7-O8 6°; C6-B7-O8-H23 2° | 0.000
2: C1-C2-O3-C4 -1°; C2-O3-C4-C5 76°; O3-C4-C5-C6 -134°; C5-C6-B7-O8 1°; C6-B7-O8-H23 -179° | 0.097
3: C1-C2-O3-C4 -1°; C2-O3-C4-C5 75°; O3-C4-C5-C6 -137°; C5-C6-B7-O8 -19°; C6-B7-O8-H23 -4° | 0.115
4: C1-C2-O3-C4 173°; C2-O3-C4-C5 172°; O3-C4-C5-C6 -128°; C5-C6-B7-O8 -179°; C6-B7-O8-H23 180° | 0.136

C=CO[C@@H](/C=C\B(O)O)c1ccc(Cl)cc1

1: C1-C2-O3-C4 4°; C2-O3-C4-C5 165°; O3-C4-C5-C6 -137°; C5-C6-B7-O8 -9°; C6-B7-O8-H23 178° | 0.000
2: C1-C2-O3-C4 -1°; C2-O3-C4-C5 170°; O3-C4-C5-C6 -77°; C5-C6-B7-O8 32°; C6-B7-O8-H23 4° | 0.027
3: C1-C2-O3-C4 7°; C2-O3-C4-C5 161°; O3-C4-C5-C6 -9°; C5-C6-B7-O8 97°; C6-B7-O8-H23 -9° | 0.087
4: C1-C2-O3-C4 3°; C2-O3-C4-C5 165°; O3-C4-C5-C6 -136°; C5-C6-B7-O8 172°; C6-B7-O8-H23 180° | 0.124
5: C1-C2-O3-C4 163°; C2-O3-C4-C5 -68°; O3-C4-C5-C6 -143°; C5-C6-B7-O8 141°; C6-B7-O8-H23 -3° | 0.268

C=CO[C@@H](/C=C/Br)C(F)(F)F

1: C1-C2-O3-C4 -9°; C2-O3-C4-C5 85°; O3-C4-C5-C6 4°; O3-C4-C8-F9 61° | 0.000
2: C1-C2-O3-C4 169°; C2-O3-C4-C5 150°; O3-C4-C5-C6 -3°; O3-C4-C8-F9 179° | 0.050
3: C1-C2-O3-C4 -169°; C2-O3-C4-C5 81°; O3-C4-C5-C6 5°; O3-C4-C8-F9 -60° | 0.050
4: C1-C2-O3-C4 10°; C2-O3-C4-C5 141°; O3-C4-C5-C6 -2°; O3-C4-C8-F9 60° | 0.051
5: C1-C2-O3-C4 171°; C2-O3-C4-C5 151°; O3-C4-C5-C6 -128°; O3-C4-C8-F9 177° | 0.074